Relaxed molecules: calculated positions (Å); atoms in the order of the SMILES, hydrogens last

# CO[C@@](O)(C[SiH3])c1ccc(C(F)(F)F)cc1

atom x y z
C1 -1.649 0.259 -2.188
O2 -1.484 1.164 -1.102
C3 -0.175 1.227 -0.574
O4 0.751 1.593 -1.566
C5 -0.253 2.281 0.529
Si6 -1.083 3.872 -0.038
C7 0.267 -0.118 -0.024
C8 1.546 -0.614 -0.244
C9 1.928 -1.837 0.305
C10 1.027 -2.560 1.070
C11 1.401 -3.883 1.665
F12 1.252 -3.884 2.998
F13 2.668 -4.219 1.409
F14 0.626 -4.872 1.196
C15 -0.259 -2.070 1.296
C16 -0.632 -0.853 0.751
H17 -2.682 0.358 -2.506
H18 -1.458 -0.769 -1.878
H19 -0.984 0.514 -3.012
H20 0.526 2.484 -1.852
H21 0.759 2.481 0.885
H22 -0.818 1.879 1.373
H23 -0.594 4.228 -1.391
H24 -2.548 3.759 -0.071
H25 -0.703 4.965 0.879
H26 2.239 -0.049 -0.846
H27 2.921 -2.223 0.132
H28 -0.957 -2.640 1.890
H29 -1.631 -0.471 0.911

Bonds of each atom but hydrogen, with their lengths:
C1: O2 1.423, H17 1.085, H18 1.091, H19 1.089
O2: C1 1.423, C3 1.413
C3: O2 1.413, O4 1.406, C5 1.528, C7 1.519
O4: C3 1.406, H20 0.962
C5: C3 1.528, Si6 1.882, H21 1.091, H22 1.092
Si6: C5 1.882, H23 1.482, H24 1.470, H25 1.476
C7: C3 1.519, C8 1.389, C16 1.396
C8: C7 1.389, C9 1.394, H26 1.078
C9: C8 1.394, C10 1.386, H27 1.079
C10: C9 1.386, C11 1.498, C15 1.395
C11: C10 1.498, F12 1.341, F13 1.336, F14 1.341
F12: C11 1.341
F13: C11 1.336
F14: C11 1.341
C15: C10 1.395, C16 1.385, H28 1.079
C16: C7 1.396, C15 1.385, H29 1.081

# C[Si](C)(C)/C=C\CC=O

atom x y z
C1 -0.678 0.394 -2.089
Si2 0.556 0.609 -0.700
C3 -0.109 1.791 0.583
C4 2.149 1.289 -1.400
C5 0.973 -1.047 0.078
C6 0.160 -1.870 0.755
C7 -1.295 -1.610 1.033
C8 -1.507 -1.278 2.488
O9 -2.088 -0.294 2.878
H10 -0.867 1.353 -2.576
H11 -0.298 -0.295 -2.843
H12 -1.636 0.009 -1.737
H13 0.621 1.940 1.380
H14 -1.030 1.436 1.047
H15 -0.312 2.763 0.130
H16 1.982 2.256 -1.875
H17 2.570 0.617 -2.150
H18 2.896 1.425 -0.617
H19 2.004 -1.385 -0.017
H20 0.554 -2.792 1.171
H21 -1.872 -2.516 0.820
H22 -1.697 -0.798 0.433
H23 -1.079 -1.998 3.209

Bonds of each atom but hydrogen, with their lengths:
C1: Si2 1.870, H10 1.092, H11 1.090, H12 1.091
Si2: C1 1.870, C3 1.867, C4 1.868, C5 1.877
C3: Si2 1.867, H13 1.091, H14 1.091, H15 1.091
C4: Si2 1.868, H16 1.090, H17 1.091, H18 1.091
C5: Si2 1.877, C6 1.340, H19 1.089
C6: C5 1.340, C7 1.504, H20 1.086
C7: C6 1.504, C8 1.507, H21 1.095, H22 1.087
C8: C7 1.507, O9 1.207, H23 1.105
O9: C8 1.207

C5=C6 Z: Si2 and C7 on the same side

# Cc1ccc(CNC(=O)C(N)N)cc1

atom x y z
C1 0.359 4.405 1.431
C2 0.346 2.902 1.408
C3 1.120 2.201 0.478
C4 1.119 0.816 0.442
C5 0.338 0.086 1.343
C6 0.324 -1.419 1.284
N7 -0.344 -1.928 0.099
C8 0.327 -2.219 -1.027
O9 1.542 -2.147 -1.149
C10 -0.550 -2.724 -2.181
N11 -1.924 -2.272 -2.026
N12 0.067 -2.279 -3.416
C13 -0.431 0.777 2.271
C14 -0.426 2.170 2.304
H15 0.022 4.811 0.478
H16 1.365 4.783 1.610
H17 -0.292 4.791 2.213
H18 1.733 2.752 -0.225
H19 1.725 0.286 -0.281
H20 -0.179 -1.823 2.162
H21 1.340 -1.807 1.258
H22 -1.349 -1.915 0.019
H23 -0.566 -3.815 -2.074
H24 -1.991 -1.337 -2.413
H25 -2.545 -2.855 -2.567
H26 1.070 -2.248 -3.281
H27 -0.132 -2.916 -4.175
H28 -1.040 0.228 2.979
H29 -1.032 2.692 3.034

Bonds of each atom but hydrogen, with their lengths:
C1: C2 1.503, H15 1.089, H16 1.089, H17 1.088
C2: C1 1.503, C3 1.398, C14 1.391
C3: C2 1.398, C4 1.385, H18 1.083
C4: C3 1.385, C5 1.398, H19 1.082
C5: C4 1.398, C6 1.506, C13 1.389
C6: C5 1.506, N7 1.452, H20 1.090, H21 1.088
N7: C6 1.452, C8 1.343, H22 1.008
C8: N7 1.343, O9 1.223, C10 1.535
O9: C8 1.223
C10: C8 1.535, N11 1.455, N12 1.450, H23 1.096
N11: C10 1.455, H24 1.014, H25 1.009
N12: C10 1.450, H26 1.013, H27 1.011
C13: C5 1.389, C14 1.393, H28 1.083
C14: C2 1.391, C13 1.393, H29 1.083

# C=C/C=C/O[C@@H](C=C)c1ccc(F)cc1

atom x y z
C1 2.683 3.333 0.747
C2 1.356 3.220 0.882
C3 0.648 1.955 0.921
C4 -0.687 1.918 1.045
O5 -1.499 0.836 1.116
C6 -0.874 -0.451 1.119
C7 -1.925 -1.397 1.629
C8 -2.267 -2.547 1.053
C9 -0.329 -0.822 -0.237
C10 0.828 -1.587 -0.337
C11 1.317 -1.984 -1.579
C12 0.626 -1.590 -2.709
F13 1.092 -1.960 -3.914
C14 -0.525 -0.824 -2.645
C15 -1.001 -0.446 -1.396
H16 3.164 4.299 0.720
H17 3.313 2.457 0.658
H18 0.755 4.119 0.966
H19 1.233 1.049 0.828
H20 -1.270 2.827 1.107
H21 -0.049 -0.424 1.840
H22 -2.404 -1.079 2.547
H23 -1.806 -2.883 0.136
H24 -3.022 -3.181 1.496
H25 1.357 -1.881 0.561
H26 2.214 -2.577 -1.675
H27 -1.028 -0.537 -3.557
H28 -1.897 0.154 -1.319

Bonds of each atom but hydrogen, with their lengths:
C1: C2 1.339, H16 1.079, H17 1.083
C2: C1 1.339, C3 1.450, H18 1.085
C3: C2 1.450, C4 1.341, H19 1.082
C4: C3 1.341, O5 1.355, H20 1.082
O5: C4 1.355, C6 1.431
C6: O5 1.431, C7 1.503, C9 1.508, H21 1.096
C7: C6 1.503, C8 1.331, H22 1.083
C8: C7 1.331, H23 1.080, H24 1.081
C9: C6 1.508, C10 1.391, C15 1.391
C10: C9 1.391, C11 1.393, H25 1.083
C11: C10 1.393, C12 1.382, H26 1.080
C12: C11 1.382, F13 1.344, C14 1.384
F13: C12 1.344
C14: C12 1.384, C15 1.389, H27 1.080
C15: C9 1.391, C14 1.389, H28 1.081

C6 [C@@H]: H21, C7, C9 clockwise seen from O5
C3=C4 E: C2 and O5 on opposite sides